# Computed conformers (isolated molecules, atoms numbered as in the SMILES, hydrogens last, ±0.1 kcal/mol)

## C#CCC[C@H](C#N)CF

conformer	shape	relative energy (kcal/mol)
1	C2-C3-C4-C5 -61°; C3-C4-C5-C6 -62°; C4-C5-C8-F9 58°	0.00
2	C2-C3-C4-C5 54°; C3-C4-C5-C6 -180°; C4-C5-C8-F9 52°	0.35
3	C2-C3-C4-C5 -176°; C3-C4-C5-C6 61°; C4-C5-C8-F9 -56°	1.13
4	C2-C3-C4-C5 58°; C3-C4-C5-C6 -168°; C4-C5-C8-F9 -67°	1.25
5	C2-C3-C4-C5 -178°; C3-C4-C5-C6 -60°; C4-C5-C8-F9 59°	1.32

## CC(C)CCCCN(C)C

conformer	shape	relative energy (kcal/mol)
1	C1-C2-C4-C5 -58°; C2-C4-C5-C6 -56°; C4-C5-C6-C7 -56°; C5-C6-C7-N8 -53°; C6-C7-N8-C9 -66°	0.00
2	C1-C2-C4-C5 -174°; C2-C4-C5-C6 175°; C4-C5-C6-C7 -179°; C5-C6-C7-N8 174°; C6-C7-N8-C9 -170°	0.18
3	C1-C2-C4-C5 -180°; C2-C4-C5-C6 59°; C4-C5-C6-C7 178°; C5-C6-C7-N8 -57°; C6-C7-N8-C9 -66°	0.28
4	C1-C2-C4-C5 -179°; C2-C4-C5-C6 55°; C4-C5-C6-C7 60°; C5-C6-C7-N8 -179°; C6-C7-N8-C9 170°	0.79
5	C1-C2-C4-C5 63°; C2-C4-C5-C6 -180°; C4-C5-C6-C7 -179°; C5-C6-C7-N8 174°; C6-C7-N8-C9 -170°	0.97